Computed electron affinities of radicals (isolated molecules, 298.15 K, ±2 kJ/mol)

{"radical": "[NH]CCOC(=O)C(O)C(F)(F)F", "anion": "[NH-]CCOC(=O)C(O)C(F)(F)F", "electron_affinity_kj_per_mol": 134}
{"radical": "C[CH]S(=O)(=O)NCBr", "anion": "C[CH-]S(=O)(=O)NCBr", "electron_affinity_kj_per_mol": 204}
{"radical": "NCCOC(=O)[C](O)C(F)(F)F", "anion": "NCCOC(=O)[C-](O)C(F)(F)F", "electron_affinity_kj_per_mol": 206}
{"radical": "C=C[CH]C(=O)OC[N+](=O)[O-]", "anion": "C=C[CH-]C(=O)OC[N+](=O)[O-]", "electron_affinity_kj_per_mol": 230}
{"radical": "COC[N]C(=O)NCOC", "anion": "COC[N-]C(=O)NCOC", "electron_affinity_kj_per_mol": 263}
{"radical": "N#C[CH]C(=O)SCc1ccncc1", "anion": "N#C[CH-]C(=O)SCc1ccncc1", "electron_affinity_kj_per_mol": 326}
{"radical": "NCCOC(=O)C([O])C(F)(F)F", "anion": "NCCOC(=O)C([O-])C(F)(F)F", "electron_affinity_kj_per_mol": 329}